Calculated positions (Å) and forces (eV/Å, ±0.009), distorted molecules. Atoms in the order of the SMILES, hydrogens last

C#CCNC(=S)NP(C)C

Energy above the relaxed shape: 0.302 eV

21
positions, forces
C 3.052 -2.206 -2.477 0.464 0.049 -0.210
C 2.019 -2.400 -1.905 -0.384 0.383 -0.043
C 0.737 -2.542 -1.262 0.266 -0.854 2.622
N 0.333 -1.290 -0.582 0.988 -0.492 -0.764
C -0.783 -1.185 0.146 -0.493 -2.130 -0.763
S -1.855 -2.493 0.370 0.660 0.699 -0.066
N -1.068 0.014 0.643 0.982 1.872 0.194
P -0.110 1.458 0.526 0.297 -0.658 -0.324
C 0.003 1.956 2.263 -0.203 -0.820 -0.266
C -1.361 2.619 -0.032 -0.083 0.651 -1.939
H 3.965 -2.048 -2.978 0.302 0.011 -0.140
H -0.010 -2.883 -1.935 -0.752 -0.052 -0.661
H 0.833 -3.387 -0.486 -0.283 1.259 -0.906
H 0.949 -0.483 -0.703 -0.424 -0.392 0.120
H -1.898 0.021 1.166 -1.217 -0.049 0.727
H 0.627 1.251 2.778 0.357 -0.298 0.288
H -0.958 1.971 2.740 -0.505 0.151 0.249
H 0.463 2.911 2.301 0.364 0.949 0.123
H -2.230 2.638 0.583 -0.718 -0.064 0.615
H -0.931 3.639 -0.035 -0.149 -0.494 -0.069
H -1.698 2.376 -1.088 0.531 0.280 1.210

Bond to hydrogen, length, relaxed length, force on H away from its neighbour:
C1–H11 1.053 1.062 0.330
C3–H12 1.062 1.091 0.965
C3–H13 1.151 1.091 -1.558
N4–H14 1.022 1.009 -0.579
N7–H15 0.981 1.010 1.417
C9–H16 1.073 1.087 0.542
C9–H17 1.073 1.092 0.565
C9–H18 1.061 1.091 1.017
C10–H19 1.065 1.090 0.940
C10–H20 1.107 1.090 -0.513
C10–H21 1.135 1.089 -1.344

Fc1ccc(/C=C\C=N\CCl)cc1

Energy above the relaxed shape: 0.407 eV

22
positions, forces
F 2.585 3.677 0.645 -0.262 0.351 -0.082
C 1.561 2.826 0.687 -0.439 -2.348 0.503
C 0.224 3.240 0.672 1.812 0.693 -0.304
C -0.793 2.324 0.715 0.800 -0.577 -0.237
C -0.512 0.961 0.771 -0.216 -0.762 0.517
C -1.670 0.036 0.815 0.287 0.282 0.487
C -1.727 -1.172 0.239 -1.252 0.032 0.680
C -0.773 -1.700 -0.653 2.409 -1.219 -2.183
N -0.845 -2.921 -1.103 0.460 0.837 0.105
C 0.209 -3.352 -2.053 -0.862 1.124 1.522
Cl 1.241 -4.527 -1.250 0.243 -0.308 0.114
C 0.821 0.499 0.909 -0.388 4.026 -0.878
C 1.874 1.445 0.828 -0.823 0.427 0.235
H 0.061 4.289 0.566 -0.338 0.517 0.036
H -1.789 2.665 0.616 -0.879 0.182 0.078
H -2.522 0.343 1.433 0.344 -0.007 -0.312
H -2.591 -1.802 0.424 0.050 0.048 -0.055
H 0.081 -1.044 -1.017 -1.000 -0.527 0.483
H -0.299 -3.828 -2.847 -0.248 -0.556 -0.898
H 0.848 -2.545 -2.400 0.009 0.159 -0.035
H 1.015 -0.496 1.020 0.520 -2.417 0.375
H 2.913 1.149 0.953 -0.227 0.046 -0.149

Bond to hydrogen, length, relaxed length, force on H away from its neighbour:
C3–H14 1.067 1.080 0.556
C4–H15 1.057 1.083 0.879
C6–H16 1.096 1.084 -0.445
C7–H17 1.085 1.081 -0.077
C8–H18 1.137 1.093 -1.210
C10–H19 1.056 1.084 1.045
C10–H20 1.086 1.092 0.135
C12–H21 1.020 1.081 2.498
C13–H22 1.088 1.080 -0.247

C#C[C@@H](C=C)OC/C=C/C(F)F

Energy above the relaxed shape: 0.875 eV

22
positions, forces
C 2.025 -2.459 -1.339 -1.041 0.286 0.955
C 1.176 -2.139 -0.513 1.346 -0.672 -2.000
C 0.081 -1.721 0.356 2.422 0.088 2.834
C 0.516 -1.869 1.856 1.749 -0.895 -0.142
C 1.709 -2.412 2.283 -3.492 1.604 1.268
O -0.205 -0.363 0.238 0.390 0.619 -0.434
C -0.776 -0.102 -1.002 -1.140 -0.094 -1.565
C -1.140 1.326 -1.175 0.905 2.694 2.651
C -0.888 2.306 -0.232 1.671 -2.703 0.205
C -1.154 3.751 -0.412 1.145 -1.950 -3.701
F -0.024 4.508 -0.429 0.314 0.003 0.462
F -1.926 4.161 0.521 -1.927 1.589 2.172
H 2.746 -2.774 -2.077 -0.342 0.219 0.494
H -0.766 -2.333 0.199 -1.199 -0.622 -0.378
H -0.178 -1.443 2.569 -0.054 -0.085 -0.086
H 2.399 -2.791 1.635 1.585 -0.891 -1.753
H 1.962 -2.488 3.348 -0.347 0.220 -0.479
H -1.722 -0.672 -0.999 0.113 -0.049 -0.564
H -0.179 -0.411 -1.928 -0.372 0.092 1.426
H -1.601 1.686 -2.064 -0.368 -0.325 -0.822
H -0.308 2.024 0.698 -0.916 0.317 -1.066
H -1.563 3.846 -1.436 -0.445 0.555 0.522

Bond to hydrogen, length, relaxed length, force on H away from its neighbour:
C1–H13 1.079 1.063 -0.630
C3–H14 1.057 1.099 1.377
C4–H15 1.082 1.083 -0.055
C5–H16 1.020 1.081 2.518
C5–H17 1.097 1.080 -0.560
C7–H18 1.104 1.098 -0.073
C7–H19 1.144 1.096 -1.373
C8–H20 1.064 1.085 0.736
C9–H21 1.132 1.080 -1.424
C10–H22 1.107 1.090 -0.271

CCC(N)(O)CC

Energy above the relaxed shape: 3.646 eV

20
positions, forces
C 1.435 -1.173 -1.035 3.598 -0.083 2.034
C 0.375 -1.154 0.116 -1.588 -5.448 -1.246
C 0.132 0.165 0.843 -7.024 -2.383 -7.620
N -1.027 -0.022 1.624 -0.587 -4.672 -0.940
O 1.170 0.427 1.418 9.080 1.674 9.592
C -0.118 1.324 -0.168 1.601 -3.915 -4.489
C -1.271 0.934 -1.183 1.702 4.273 -0.301
H 2.494 -0.859 -0.426 -2.661 0.100 -2.020
H 1.887 -2.203 -1.407 -1.948 1.797 0.572
H 1.134 -0.474 -1.874 0.805 -0.951 0.998
H 0.626 -2.029 0.974 -0.355 2.418 -2.102
H -0.582 -1.657 -0.398 1.468 1.306 1.200
H -1.382 0.728 2.085 -1.440 2.460 1.191
H -1.708 -0.698 1.155 1.211 1.880 1.317
H 1.221 -0.115 2.324 -0.053 1.596 -2.884
H 0.790 1.514 -0.891 -1.259 -0.229 1.896
H -0.242 2.099 0.471 -0.931 2.959 1.286
H -1.050 0.146 -1.897 0.310 0.305 0.028
H -2.101 0.700 -0.634 -2.291 -0.848 1.227
H -1.529 1.972 -1.675 0.364 -2.239 0.262

Bond to hydrogen, length, relaxed length, force on H away from its neighbour:
C1–H8 1.261 1.088 -3.185
C1–H9 1.185 1.088 -2.485
C1–H10 1.133 1.089 -1.540
C2–H11 1.251 1.092 -3.204
C2–H12 1.197 1.093 -2.238
N4–H13 0.949 1.014 3.061
N4–H14 1.068 1.011 -2.540
O5–H15 1.057 0.961 -3.293
C6–H16 1.176 1.090 -2.174
C6–H17 1.012 1.093 3.192
C7–H18 1.086 1.090 -0.177
C7–H19 1.022 1.090 2.713
C7–H20 1.177 1.088 -2.163

COc1ccc([C@@H](CCC(C)=O)C(=O)O)cc1

Energy above the relaxed shape: 0.677 eV

33
positions, forces
C -2.776 -4.615 1.653 -1.061 0.557 0.675
O -2.997 -3.713 0.599 -1.153 -1.059 -0.445
C -2.210 -2.667 0.508 0.481 3.098 -2.299
C -1.169 -2.380 1.356 0.107 -0.069 1.033
C -0.447 -1.198 1.215 1.308 0.822 0.345
C -0.653 -0.316 0.161 -0.062 -0.642 0.362
C 0.196 0.878 -0.068 -0.071 1.028 -0.070
C 1.077 0.764 -1.315 -0.551 -0.744 0.322
C 2.015 1.924 -1.475 0.030 0.585 -3.066
C 3.087 2.041 -0.486 1.925 -0.614 2.261
C 3.984 3.291 -0.521 -2.377 0.432 -0.096
O 3.301 1.177 0.378 -0.487 1.093 -1.286
C -0.721 2.094 -0.173 0.862 -0.788 -0.410
O -1.087 2.553 -1.219 -0.483 0.501 -0.262
O -1.047 2.567 1.024 -0.866 0.902 0.552
C -1.672 -0.586 -0.741 -1.011 -2.426 0.848
C -2.472 -1.717 -0.607 1.685 -1.525 3.130
H -3.526 -5.389 1.551 -0.019 -0.068 -0.022
H -1.805 -5.033 1.599 1.037 -0.470 -0.014
H -2.916 -4.104 2.622 0.111 -0.248 -0.285
H -0.965 -3.012 2.216 0.046 0.104 -0.245
H 0.362 -0.946 1.950 -0.861 -0.400 -0.758
H 0.810 1.041 0.795 0.454 -0.021 0.489
H 1.637 -0.165 -1.203 0.092 0.046 -0.062
H 0.418 0.643 -2.184 0.274 0.208 0.103
H 1.457 2.878 -1.609 0.375 -0.453 0.290
H 2.567 1.827 -2.503 -0.822 0.127 1.609
H 4.818 3.190 0.140 0.456 -0.113 0.160
H 3.304 4.117 -0.154 0.825 -0.651 -0.242
H 4.231 3.567 -1.542 0.286 -0.079 0.012
H -1.696 3.298 0.916 0.609 -0.653 -0.077
H -1.876 0.007 -1.560 -0.180 1.457 -1.452
H -3.267 -2.011 -1.218 -0.960 0.058 -1.100

Bond to hydrogen, length, relaxed length, force on H away from its neighbour:
C1–H18 1.083 1.084 0.064
C1–H19 1.059 1.092 1.138
C1–H20 1.104 1.091 -0.379
C4–H21 1.087 1.079 -0.246
C5–H22 1.122 1.083 -1.208
C7–H23 1.072 1.089 0.651
C8–H24 1.090 1.088 0.002
C8–H25 1.097 1.089 -0.269
C9–H26 1.113 1.092 -0.611
C9–H27 1.171 1.095 -1.811
C11–H28 1.069 1.086 0.465
C11–H29 1.131 1.091 -1.050
C11–H30 1.086 1.090 0.034
O15–H31 0.983 0.965 -0.879
C16–H32 1.032 1.083 2.026
C17–H33 1.045 1.081 1.357

O=CCc1cccc(OC(F)(F)F)c1

Energy above the relaxed shape: 2.741 eV

21
positions, forces
O 0.912 -2.708 2.730 0.314 7.188 -0.987
C 0.901 -1.369 2.554 -1.560 -6.528 0.877
C -0.430 -0.625 2.422 1.959 2.280 2.357
C -0.398 0.309 1.239 -2.081 -12.733 -1.428
C -0.059 1.486 1.149 1.294 12.044 0.262
C -0.089 2.250 -0.042 0.670 -0.396 -1.731
C -0.274 1.564 -1.290 0.428 3.774 0.437
C -0.499 0.252 -1.217 -0.482 -4.058 1.322
O -0.749 -0.513 -2.442 -4.058 3.487 4.613
C 0.262 -0.929 -3.005 3.700 -1.667 -5.466
F 0.947 -1.826 -2.321 0.720 0.055 0.141
F 1.127 0.047 -3.492 -0.431 -0.827 1.292
F -0.178 -1.516 -4.158 0.459 -0.288 0.538
C -0.526 -0.459 0.031 -1.131 -0.054 -2.747
H 1.800 -0.753 2.545 0.296 -0.320 -0.041
H -1.241 -1.312 2.474 -0.598 -0.344 -0.153
H -0.428 0.082 3.339 -0.259 -1.241 -0.937
H -0.033 2.157 2.027 0.437 -0.716 -0.109
H 0.125 3.347 -0.013 -0.308 -1.244 -0.077
H -0.269 2.073 -2.276 0.015 -0.285 0.955
H -0.802 -1.570 -0.100 0.616 1.874 0.883

Bond to hydrogen, length, relaxed length, force on H away from its neighbour:
C2–H15 1.090 1.105 0.064
C3–H16 1.064 1.089 0.670
C3–H17 1.158 1.091 -1.500
C5–H18 1.105 1.081 -0.511
C6–H19 1.118 1.081 -1.282
C7–H20 1.110 1.079 -0.979
C14–H21 1.152 1.082 -2.055